Geometry and vibrations (calculated, isolated molecules, Å, at the energy minimum)

CS(=O)(=O)c1cc(F)nc2nc(C(=O)O)ncc12, C9H6FN3O4S

Vibrational wavenumbers, cm⁻¹: 42, 57, 68, 111, 118, 130, 172, 203, 237, 248, 262, 277, 316, 332, 347, 389, 427, 466, 484, 497, 540, 597, 609, 629, 634, 679, 704, 710, 738, 780, 801, 813, 853, 891, 921, 966, 977, 992, 998, 1056, 1154, 1180, 1194, 1229, 1283, 1316, 1342, 1357, 1388, 1404, 1422, 1438, 1457, 1461, 1471, 1509, 1604, 1626, 1650, 1856, 3058, 3163, 3177, 3196, 3228, 3659
Zero-point energy: 412 kJ/mol
Entropy at 298.15 K (vibrations below 60 cm^-1 counted as 60): 515.6 J/(mol K)
Rotational constants (GHz): 0.631, 0.255, 0.190

24
CS(=O)(=O)c1cc(F)nc2nc(C(=O)O)ncc12 C9H6FN3O4S
S -0.4691 -1.9687 -1.9359
C -0.3577 -3.1938 -0.6725
O 0.2829 -2.4184 -3.0644
N 0.3271 2.0412 1.3164
C 0.4269 -0.5927 -1.2333
H 0.6863 -3.4499 -0.5178
O -1.8375 -1.5751 -2.0703
C 0.7393 1.2510 0.3027
H 2.0834 -0.9012 -2.5526
O -2.3233 2.5798 3.5438
C -1.2812 2.6956 2.9720
N 1.9713 1.5195 -0.2080
H 0.3842 3.4964 2.6778
H -0.8190 -2.8230 0.2390
F 3.5592 1.0224 -1.6849
C -0.8635 1.7990 1.8185
C -0.0886 0.2140 -0.1791
H -2.0664 -0.6518 0.0802
C 1.6601 -0.3221 -1.7459
C -1.3595 0.0869 0.4343
C 2.3667 0.7665 -1.1742
O -0.3662 3.6178 3.2821
N -1.7457 0.8581 1.4248
H -0.9097 -4.0515 -1.0525

C=CC/C=C/C=C/C=C/C#N, C10H11N

Vibrational wavenumbers, cm⁻¹: 34, 49, 63, 86, 133, 153, 166, 232, 277, 286, 324, 402, 428, 459, 506, 542, 601, 669, 798, 839, 892, 909, 940, 948, 950, 988, 1011, 1020, 1028, 1069, 1130, 1167, 1186, 1219, 1252, 1290, 1314, 1320, 1324, 1327, 1332, 1380, 1456, 1480, 1627, 1670, 1686, 1698, 2267, 3030, 3078, 3140, 3143, 3144, 3150, 3155, 3156, 3171, 3192, 3238
Zero-point energy: 470 kJ/mol
Entropy at 298.15 K (vibrations below 60 cm^-1 counted as 60): 458.4 J/(mol K)
Rotational constants (GHz): 7.590, 0.239, 0.236

22
C=CC/C=C/C=C/C=C/C#N C10H11N
C -3.5917 1.2075 2.6151
C 2.3346 -1.1482 -2.7027
H 3.5618 -0.7073 -4.3574
H -4.0813 0.2438 2.6443
H 4.4336 -0.9825 -2.7511
H 1.4178 -1.0877 -3.2784
H -0.2221 -1.5642 0.0710
N -4.8157 3.1565 3.7918
C 2.1799 -1.4553 -1.2403
H -1.9465 2.3533 1.9943
H 3.1718 -1.5520 -0.7930
C 3.5037 -0.9330 -3.3027
C -0.5077 0.4805 0.7337
C 0.2235 -0.5743 0.0692
C -2.4041 1.3710 2.0006
H -0.0601 1.4694 0.7346
H -2.1541 -0.6822 1.3482
H 1.8425 0.6100 -0.5365
C -4.2614 2.2878 3.2603
H 1.6655 -2.4101 -1.1118
C -1.6972 0.3016 1.3435
C 1.4071 -0.3847 -0.5328